Geometry and vibrations (computed, gas phase, Å, at the energy minimum)

COC(CCCl)(OC)c1ccc(C#N)cc1, C12H14ClNO2:

Harmonic vibrations (cm^-1): 35, 43, 65, 99, 103, 112, 117, 138, 155, 171, 190, 249, 254, 273, 299, 331, 355, 405, 410, 464, 472, 541, 555, 561, 646, 652, 692, 752, 776, 787, 804, 860, 864, 919, 983, 998, 1003, 1039, 1055, 1090, 1102, 1114, 1130, 1160, 1181, 1188, 1189, 1199, 1220, 1225, 1238, 1273, 1292, 1318, 1333, 1339, 1373, 1433, 1471, 1478, 1491, 1499, 1502, 1512, 1519, 1530, 1544, 1612, 1660, 2282, 3031, 3034, 3076, 3097, 3104, 3104, 3124, 3151, 3154, 3159, 3192, 3205, 3212, 3229
Zero-point energy: 151.0 kcal/mol
Entropy at 298.15 K (vibrations below 60 cm^-1 counted as 60): 542.9 J/(mol K)
Rotational constants (GHz): 0.633, 0.287, 0.230

30
COC(CCCl)(OC)c1ccc(C#N)cc1 C12H14ClNO2
C 0.696 1.516 2.180
O -0.408 1.588 1.286
C -0.684 0.392 0.598
C -1.899 0.723 -0.271
C -2.390 -0.479 -1.047
Cl -3.833 -0.045 -2.004
O -0.935 -0.669 1.486
C -2.028 -0.466 2.370
C 0.497 -0.035 -0.260
C 1.111 0.925 -1.066
C 2.177 0.584 -1.882
C 2.638 -0.735 -1.898
C 3.747 -1.094 -2.734
N 4.645 -1.379 -3.407
C 2.029 -1.700 -1.097
C 0.961 -1.347 -0.281
H 0.548 0.735 2.925
H 0.748 2.483 2.668
H 1.628 1.326 1.645
H -2.690 1.112 0.369
H -1.621 1.522 -0.957
H -2.679 -1.295 -0.392
H -1.644 -0.838 -1.750
H -1.978 0.515 2.840
H -2.985 -0.570 1.855
H -1.949 -1.239 3.129
H 0.759 1.947 -1.037
H 2.657 1.326 -2.502
H 2.393 -2.716 -1.115
H 0.489 -2.086 0.347

COC(CCCl)(OC)c1ccc(C(F)(F)F)cc1, C12H14ClF3O2:

Harmonic vibrations (cm^-1): 8, 31, 43, 64, 96, 102, 112, 121, 136, 150, 170, 205, 228, 240, 260, 289, 319, 344, 398, 407, 416, 421, 447, 487, 517, 586, 602, 642, 652, 665, 726, 762, 780, 788, 802, 862, 867, 919, 984, 999, 1003, 1036, 1054, 1087, 1093, 1102, 1114, 1130, 1162, 1178, 1181, 1188, 1189, 1204, 1207, 1224, 1238, 1272, 1293, 1333, 1336, 1340, 1360, 1373, 1438, 1471, 1478, 1491, 1499, 1503, 1512, 1518, 1530, 1556, 1629, 1668, 3030, 3033, 3076, 3096, 3102, 3103, 3123, 3150, 3153, 3158, 3190, 3206, 3211, 3227
Zero-point energy: 155.1 kcal/mol
Entropy at 298.15 K (vibrations below 60 cm^-1 counted as 60): 578.6 J/(mol K)
Rotational constants (GHz): 0.560, 0.191, 0.163

32
COC(CCCl)(OC)c1ccc(C(F)(F)F)cc1 C12H14ClF3O2
C 2.136 -0.819 -1.779
O 2.105 -0.899 -0.360
C 1.272 0.051 0.260
C 1.440 -0.213 1.758
C 0.651 0.765 2.600
Cl 0.974 0.484 4.334
O 1.635 1.365 -0.093
C 2.964 1.732 0.244
C -0.177 -0.125 -0.163
C -0.980 0.951 -0.524
C -2.311 0.747 -0.876
C -2.838 -0.538 -0.867
C -4.283 -0.761 -1.199
F -4.761 0.176 -2.024
F -5.051 -0.738 -0.099
F -4.482 -1.947 -1.784
C -2.042 -1.622 -0.509
C -0.717 -1.412 -0.159
H 2.515 0.147 -2.112
H 2.804 -1.608 -2.108
H 1.145 -0.978 -2.207
H 2.499 -0.159 2.006
H 1.114 -1.232 1.965
H -0.420 0.651 2.458
H 0.927 1.794 2.390
H 3.169 2.649 -0.299
H 3.070 1.921 1.314
H 3.675 0.962 -0.056
H -0.560 1.945 -0.538
H -2.932 1.583 -1.164
H -2.454 -2.620 -0.514
H -0.087 -2.252 0.102

COC(CCCl)(OC)c1ccc(C)cc1, C12H17ClO2:

Harmonic vibrations (cm^-1): 22, 39, 44, 68, 98, 111, 116, 136, 149, 172, 182, 250, 266, 290, 295, 346, 359, 379, 409, 416, 480, 516, 588, 645, 648, 703, 739, 776, 787, 816, 840, 861, 918, 972, 992, 1000, 1011, 1039, 1056, 1065, 1089, 1102, 1115, 1132, 1159, 1181, 1188, 1189, 1202, 1224, 1236, 1243, 1272, 1293, 1324, 1335, 1341, 1372, 1418, 1434, 1470, 1476, 1491, 1497, 1498, 1501, 1502, 1512, 1520, 1530, 1553, 1623, 1664, 3027, 3032, 3040, 3077, 3098, 3099, 3101, 3107, 3124, 3129, 3147, 3149, 3161, 3170, 3172, 3188, 3220
Zero-point energy: 169.2 kcal/mol
Entropy at 298.15 K (vibrations below 60 cm^-1 counted as 60): 543.9 J/(mol K)
Rotational constants (GHz): 0.654, 0.358, 0.277

32
COC(CCCl)(OC)c1ccc(C)cc1 C12H17ClO2
C -0.298 -1.510 -3.077
O -0.603 -0.934 -1.818
C 0.482 -0.319 -1.163
C 1.644 -1.288 -0.940
C 1.215 -2.513 -0.163
Cl 2.585 -3.649 0.007
O 1.035 0.713 -1.949
C 0.123 1.752 -2.277
C -0.052 0.210 0.157
C 0.766 1.037 0.928
C 0.328 1.517 2.154
C -0.935 1.184 2.647
C -1.418 1.726 3.962
C -1.744 0.358 1.871
C -1.312 -0.125 0.639
H -1.252 -1.746 -3.540
H 0.281 -2.430 -2.971
H 0.253 -0.814 -3.709
H 2.430 -0.762 -0.401
H 2.056 -1.576 -1.906
H 0.419 -3.054 -0.665
H 0.891 -2.259 0.842
H 0.669 2.439 -2.916
H -0.218 2.276 -1.384
H -0.743 1.362 -2.812
H 1.744 1.314 0.557
H 0.976 2.157 2.740
H -2.109 1.033 4.440
H -1.943 2.672 3.822
H -0.588 1.906 4.643
H -2.727 0.085 2.233
H -1.954 -0.762 0.049

COC(CCCl)(OC)c1ccc(N)cc1, C11H16ClNO2:

Harmonic vibrations (cm^-1): 39, 43, 70, 96, 112, 119, 140, 150, 173, 186, 252, 266, 285, 296, 298, 354, 379, 396, 414, 418, 483, 524, 589, 624, 647, 649, 707, 747, 778, 791, 835, 838, 850, 917, 963, 982, 1000, 1032, 1056, 1082, 1097, 1105, 1115, 1145, 1159, 1181, 1188, 1189, 1198, 1224, 1235, 1272, 1293, 1308, 1330, 1341, 1353, 1372, 1464, 1469, 1477, 1491, 1497, 1502, 1512, 1520, 1530, 1558, 1633, 1657, 1675, 3025, 3033, 3075, 3097, 3098, 3101, 3122, 3144, 3149, 3160, 3170, 3173, 3188, 3218, 3569, 3672
Zero-point energy: 162.5 kcal/mol
Entropy at 298.15 K (vibrations below 60 cm^-1 counted as 60): 530.8 J/(mol K)
Rotational constants (GHz): 0.654, 0.357, 0.277

31
COC(CCCl)(OC)c1ccc(N)cc1 C11H16ClNO2
C -0.309 -3.275 -0.011
O 0.134 -1.968 -0.337
C -0.604 -0.923 0.256
C -0.623 -1.029 1.782
C 0.775 -1.053 2.361
Cl 0.707 -1.221 4.140
O -1.965 -0.989 -0.111
C -2.200 -0.902 -1.509
C 0.035 0.374 -0.199
C 1.261 0.419 -0.855
C 1.825 1.633 -1.228
C 1.173 2.835 -0.954
N 1.704 4.051 -1.385
C -0.061 2.792 -0.299
C -0.615 1.578 0.074
H -1.390 -3.363 -0.116
H 0.181 -3.944 -0.712
H -0.024 -3.555 1.005
H -1.170 -1.925 2.072
H -1.172 -0.176 2.176
H 1.354 -1.892 1.988
H 1.312 -0.133 2.152
H -3.271 -1.017 -1.640
H -1.677 -1.694 -2.046
H -1.883 0.063 -1.905
H 1.778 -0.503 -1.075
H 2.778 1.649 -1.742
H 1.411 4.847 -0.844
H 2.701 4.045 -1.518
H -0.587 3.714 -0.088
H -1.577 1.562 0.570

COC(CCF)(OC)[C@H]1CO1, C7H13FO3:

Harmonic vibrations (cm^-1): 63, 96, 103, 107, 137, 150, 168, 185, 220, 253, 298, 338, 344, 398, 423, 473, 598, 665, 760, 798, 877, 904, 975, 985, 1033, 1061, 1102, 1109, 1115, 1120, 1167, 1180, 1185, 1187, 1191, 1209, 1226, 1253, 1284, 1296, 1327, 1338, 1439, 1451, 1470, 1479, 1497, 1504, 1511, 1520, 1525, 1527, 1538, 3030, 3031, 3070, 3085, 3100, 3101, 3115, 3122, 3134, 3148, 3149, 3151, 3228
Zero-point energy: 126.7 kcal/mol
Entropy at 298.15 K (vibrations below 60 cm^-1 counted as 60): 457.0 J/(mol K)
Rotational constants (GHz): 1.375, 0.863, 0.694

24
COC(CCF)(OC)[C@H]1CO1 C7H13FO3
C 1.761 -1.259 -1.288
O 0.608 -1.463 -0.484
C 0.069 -0.291 0.087
C -1.114 -0.776 0.916
C -1.916 0.340 1.547
F -3.050 -0.218 2.131
O -0.288 0.647 -0.893
C -1.287 0.214 -1.803
C 1.113 0.370 0.967
C 1.849 1.568 0.574
O 0.782 1.636 1.526
H 1.591 -0.482 -2.033
H 2.629 -0.991 -0.684
H 1.953 -2.204 -1.786
H -1.766 -1.371 0.276
H -0.735 -1.444 1.689
H -1.363 0.859 2.325
H -2.247 1.068 0.809
H -1.311 0.955 -2.597
H -1.043 -0.763 -2.221
H -2.270 0.169 -1.332
H 1.573 -0.324 1.664
H 2.835 1.735 0.988
H 1.626 2.025 -0.379